Electron affinities of radicals (calculated, gas phase, 298.15 K, ±2 kJ/mol)

radical: anion | electron affinity (kJ/mol)
- [NH]C(=O)C1CCC=C1CC(=O)O: [NH-]C(=O)C1CCC=C1CC(=O)O | 357
- NC(=O)[C]1CCC=C1CC(=O)O: NC(=O)[C-]1CCC=C1CC(=O)O | 204
- NC(=O)C1CCC=C1[CH]C(=O)O: NC(=O)C1CCC=C1[CH-]C(=O)O | 212
- NC(=O)C1CCC=C1CC([O])=O: NC(=O)C1CCC=C1CC(=O)[O-] | 401
- O=C1[CH]C(=O)N(c2ccc(F)cc2)C(=O)N1: O=c1[cH-]c(=O)n(-c2ccc(F)cc2)c(=O)[nH]1 | 348
- O=C1CC(=O)N(c2ccc(F)cc2)C(=O)[N]1: O=C1CC(=O)N(c2ccc(F)cc2)C(=O)[N-]1 | 427